Bonds broken and formed, calculated (gas phase, 298.15 K, bond dissociation enthalpies in kJ/mol, ±2 kJ/mol):

CC(C)(C)c1c[nH]cn1 + hydrogen sulfide (S) → methanethiol (CS) + CC(C)c1c[nH]cn1; broken C-C in CC(C)(C)c1c[nH]cn1 325, S-H in hydrogen sulfide (S) 380; formed C-S in methanethiol (CS) 311, C-H in CC(C)c1c[nH]cn1 363; ΔH 705 - 674 = 31 kJ/mol